Proton affinities (calculated, isolated molecules, 298.15 K, ±2 kJ/mol)

CCC=CC(=O)N=[N+]=[N-]:

ion formed: atom, proton affinity (kJ/mol)
CCC=CC(=[OH+])N=[N+]=[N-]: O, 840.1

ClCN1C=CNC=C1:

ClC[NH+]1C=CNC=C1: N, 904.6
ClCN1C=C[NH2+]C=C1: N, 894.2